Reaction energies, calculated (isolated molecules, 298.15 K, from a machine-learned potential, ±0.6 kcal/mol)

{"reaction": "FC(F)c1cnccn1 + O[N+](=O)[O-] = O=[N+]([O-])c1nccnc1C(F)F + O", "reaction_enthalpy_kcal_per_mol": -21.0, "delta_g_kcal_per_mol": -19.3, "log10_k": 14.2}
{"reaction": "FC(F)c1cnccn1 + O[N+](=O)[O-] = O=[N+]([O-])c1cnc(C(F)F)cn1 + O", "reaction_enthalpy_kcal_per_mol": -24.9, "delta_g_kcal_per_mol": -23.7, "log10_k": 17.4}
{"reaction": "FC(F)c1cnccn1 + ClCl = FC(F)(Cl)c1cnccn1 + Cl", "reaction_enthalpy_kcal_per_mol": -27.8, "delta_g_kcal_per_mol": -26.8, "log10_k": 19.7}
{"reaction": "FC(F)c1cncnn1 + ClCl = FC(F)c1nncnc1Cl + Cl", "reaction_enthalpy_kcal_per_mol": -27.8, "delta_g_kcal_per_mol": -27.1, "log10_k": 19.8}
{"reaction": "FC(F)c1cncnn1 + O[N+](=O)[O-] = O=[N+]([O-])c1ncc(C(F)F)nn1 + O", "reaction_enthalpy_kcal_per_mol": -19.7, "delta_g_kcal_per_mol": -18.4, "log10_k": 13.5}
{"reaction": "FC(F)c1cncnn1 + ClCl = FC(F)(Cl)c1cncnn1 + Cl", "reaction_enthalpy_kcal_per_mol": -26.5, "delta_g_kcal_per_mol": -25.5, "log10_k": 18.7}
{"reaction": "FC(F)c1cncnn1 + C = Cc1cncnn1 + FCF", "reaction_enthalpy_kcal_per_mol": 2.1, "delta_g_kcal_per_mol": -0.1, "log10_k": 0.0}
{"reaction": "FC(F)c1cnns1 + ClCl = FC(F)c1snnc1Cl + Cl", "reaction_enthalpy_kcal_per_mol": -25.8, "delta_g_kcal_per_mol": -25.2, "log10_k": 18.5}
{"reaction": "FC(F)c1cnns1 + C = Cc1cnns1 + FCF", "reaction_enthalpy_kcal_per_mol": 1.4, "delta_g_kcal_per_mol": -0.5, "log10_k": 0.4}
{"reaction": "FC(F)c1cnns1 + O[N+](=O)[O-] = O=[N+]([O-])c1nnsc1C(F)F + O", "reaction_enthalpy_kcal_per_mol": -20.8, "delta_g_kcal_per_mol": -19.2, "log10_k": 14.1}
{"reaction": "FC(F)c1cnns1 + ClCl = FC(F)(Cl)c1cnns1 + Cl", "reaction_enthalpy_kcal_per_mol": -27.9, "delta_g_kcal_per_mol": -26.9, "log10_k": 19.7}
{"reaction": "FC(F)c1cnoc1 + O[N+](=O)[O-] = O=[N+]([O-])c1oncc1C(F)F + O", "reaction_enthalpy_kcal_per_mol": -19.1, "delta_g_kcal_per_mol": -17.6, "log10_k": 12.9}
{"reaction": "FC(F)c1cnoc1 + ClCl = FC(F)c1cnoc1Cl + Cl", "reaction_enthalpy_kcal_per_mol": -25.7, "delta_g_kcal_per_mol": -25.2, "log10_k": 18.5}
{"reaction": "FC(F)c1cnoc1 + C = Cc1cnoc1 + FCF", "reaction_enthalpy_kcal_per_mol": 3.9, "delta_g_kcal_per_mol": 2.1, "log10_k": -1.5}
{"reaction": "FC(F)c1cnoc1 + O[N+](=O)[O-] = O=[N+]([O-])c1nocc1C(F)F + O", "reaction_enthalpy_kcal_per_mol": -20.0, "delta_g_kcal_per_mol": -18.4, "log10_k": 13.5}
{"reaction": "FC(F)c1cnsc1C=Nc1ccccn1 + C = Cc1cnsc1C=Nc1ccccn1 + FCF", "reaction_enthalpy_kcal_per_mol": 3.4, "delta_g_kcal_per_mol": 0.8, "log10_k": -0.6}
{"reaction": "FC(F)c1cnsc1C=Nc1ccccn1 + ClCl = FC(F)c1cnsc1C=Nc1ncccc1Cl + Cl", "reaction_enthalpy_kcal_per_mol": -26.9, "delta_g_kcal_per_mol": -26.0, "log10_k": 19.1}
{"reaction": "FC(F)c1cnsc1C=Nc1ccccn1 + ClCl = FC(F)c1c(Cl)nsc1C=Nc1ccccn1 + Cl", "reaction_enthalpy_kcal_per_mol": -28.8, "delta_g_kcal_per_mol": -28.1, "log10_k": 20.6}
{"reaction": "FC(F)c1cocn1 + ClCl = FC(F)c1ncoc1Cl + Cl", "reaction_enthalpy_kcal_per_mol": -24.4, "delta_g_kcal_per_mol": -23.7, "log10_k": 17.4}
{"reaction": "FC(F)c1cocn1 + ClCl = FC(F)c1coc(Cl)n1 + Cl", "reaction_enthalpy_kcal_per_mol": -25.0, "delta_g_kcal_per_mol": -24.5, "log10_k": 17.9}
{"reaction": "FC(F)c1cocn1 + ClCl = FC(F)(Cl)c1cocn1 + Cl", "reaction_enthalpy_kcal_per_mol": -29.0, "delta_g_kcal_per_mol": -28.1, "log10_k": 20.6}
{"reaction": "FC(F)c1cocn1 + C = Cc1cocn1 + FCF", "reaction_enthalpy_kcal_per_mol": 2.5, "delta_g_kcal_per_mol": 0.8, "log10_k": -0.6}